Relaxed molecules, computed positions (Å). Atoms in no particular order

23
C7H15N
H 2.498 0.573 1.818
H -1.342 1.289 -2.546
C -0.183 -1.250 -0.713
H 1.757 -0.313 -0.279
C 1.554 0.442 2.347
H -0.649 -2.205 -3.110
C 0.801 -0.557 0.174
C -1.213 -1.307 -2.863
H 0.856 2.462 1.997
N -0.455 -0.494 -1.930
H 1.748 2.267 3.508
H 0.094 1.673 3.375
H 0.227 -2.216 -1.020
H 1.760 -0.196 3.211
H -2.191 -1.609 -2.456
H -0.398 -0.479 1.877
H -0.618 1.336 -0.934
H -2.170 0.512 -1.179
C 0.573 -0.243 1.448
C 1.035 1.791 2.836
C -1.187 0.724 -1.630
H -1.110 -1.454 -0.150
H -1.384 -0.746 -3.781

Bonds of each atom but hydrogen, with their lengths:
C3: C7 1.495, N10 1.458, H13 1.093, H22 1.104
C5: H1 1.090, H14 1.094, C19 1.497, C20 1.526
C7: C3 1.495, H4 1.086, C19 1.332
C8: H6 1.089, N10 1.451, H15 1.102, H23 1.089
N10: C3 1.458, C8 1.451, C21 1.452
C19: C5 1.497, C7 1.332, H16 1.087
C20: C5 1.526, H9 1.089, H11 1.089, H12 1.091
C21: H2 1.087, N10 1.452, H17 1.088, H18 1.102

Double bond: C7=C19

SMILES: CC/C=C/CN(C)C

Atoms in the order of the SMILES: C20, C5, C19, C7, C3, N10, C8, C21

---

25
C6H12BNO5
H 0.147 1.607 1.114
H 2.792 0.131 0.742
C -0.259 -2.826 -0.644
H -0.141 0.398 -2.842
C 0.941 0.363 2.662
O 1.833 -0.219 3.222
H 0.449 1.505 -1.611
C 0.206 -0.534 -0.987
H -0.448 -2.700 0.419
H 1.714 2.103 1.770
B -1.720 1.084 -1.514
N 1.071 -0.658 -0.073
H -2.950 2.562 -1.336
H 0.781 -3.108 -0.784
H -0.923 -3.569 -1.073
H -2.358 -0.722 -1.375
O -0.542 -1.614 -1.350
H -0.341 -0.277 3.852
O -2.712 0.174 -1.343
C -0.213 0.662 -1.783
O -0.342 0.298 3.075
C 1.116 1.246 1.456
O -2.012 2.411 -1.474
C 1.845 0.495 0.348
H 2.065 1.185 -0.470

Bonds of each atom but hydrogen, with their lengths:
C3: H9 1.087, H14 1.087, H15 1.085, O17 1.431
C5: O6 1.203, O21 1.349, C22 1.505
O6: C5 1.203
C8: N12 1.265, O17 1.363, C20 1.497
B11: O19 1.357, C20 1.588, O23 1.359
N12: C8 1.265, C24 1.451
O17: C3 1.431, C8 1.363
O19: B11 1.357, H16 0.964
C20: H4 1.094, H7 1.086, C8 1.497, B11 1.588
O21: C5 1.349, H18 0.967
C22: H1 1.089, C5 1.505, H10 1.091, C24 1.524
O23: B11 1.359, H13 0.960
C24: H2 1.088, N12 1.451, C22 1.524, H25 1.093

Double bonds: C5=O6, C8=N12

SMILES: CO/C(CB(O)O)=N/CCC(=O)O

Atoms in the order of the SMILES: C3, O17, C8, C20, B11, O23, O19, N12, C24, C22, C5, O6, O21